Bond strengths, computed (gas phase, 298.15 K, ±0.5 kcal/mol)

COC(=O)c1ncccc1C(=O)O:

bond: radicals formed | bond dissociation enthalpy (kcal/mol)
C-H: COC(=O)c1nc[c]cc1C(=O)O + [H] | 113.9
C-H: COC(=O)c1ncc[c]c1C(=O)O + [H] | 113.4
O-H: COC(=O)c1ncccc1C([O])=O + [H] | 110.6
C-H: COC(=O)c1n[c]ccc1C(=O)O + [H] | 108.2
C-O: COC(=O)c1ncccc1[C]=O + [OH] | 107.4
C-C: COC(=O)c1[c]cccn1 + O=[C]O | 102.9
C-H: [CH2]OC(=O)c1ncccc1C(=O)O + [H] | 100.1
C-C: CO[C]=O + O=C(O)c1[c]nccc1 | 95.9
C-O: C[O] + O=[C]c1ncccc1C(=O)O | 95.0
C-O: [CH3] + [O]C(=O)c1ncccc1C(=O)O | 89.7

N#CCOCC1CO1:

C-C: [C]#N + [CH2]OCC1CO1 | 114.4
C-H: N#CCOCC1[CH]O1 + [H] | 104.2
C-H: N#CCOC[C]1CO1 + [H] | 103.3
C-H: N#CCO[CH]C1CO1 + [H] | 95.9
C-C: [CH2]OCC#N + [CH]1CO1 | 94.5
C-H: N#C[CH]OCC1CO1 + [H] | 88.2
C-O: N#CC[O] + [CH2]C1CO1 | 85.8
C-O: [CH2]C#N + [O]CC1CO1 | 76.3

CC(C)c1ccc(Cc2ccccc2)o1:

C-H: CC(C)c1c[c]c(Cc2ccccc2)o1 + [H] | 119.9
C-H: CC(C)c1[c]cc(Cc2ccccc2)o1 + [H] | 119.5
C-H: CC(C)c1ccc(Cc2cc[c]cc2)o1 + [H] | 112.8
C-H: CC(C)c1ccc(Cc2[c]cccc2)o1 + [H] | 112.8
C-H: CC(C)c1ccc(Cc2c[c]ccc2)o1 + [H] | 112.6
C-C: C[CH]C + [c]1ccc(Cc2ccccc2)o1 | 110.4
C-H: [CH2]C(C)c1ccc(Cc2ccccc2)o1 + [H] | 102.3
C-C: CC(C)c1cc[c]o1 + [CH2]c1ccccc1 | 99.8
C-C: [CH2]c1ccc(C(C)C)o1 + [c]1ccccc1 | 87.0
C-H: C[C](C)c1ccc(Cc2ccccc2)o1 + [H] | 82.5
C-H: CC(C)c1ccc([CH]c2ccccc2)o1 + [H] | 79.2
C-C: [CH3] + C[CH]c1ccc(Cc2ccccc2)o1 | 73.6

CC(C)(C)C1CCN1:

C-H: [CH2]C(C)(C)C1CCN1 + [H] | 101.7
C-H: CC(C)(C)C1[CH]CN1 + [H] | 100.9
N-H: CC(C)(C)C1CC[N]1 + [H] | 94.1
C-H: CC(C)(C)C1C[CH]N1 + [H] | 94.0
C-H: CC(C)(C)[C]1CCN1 + [H] | 93.3
C-C: [CH3] + C[C](C)C1CCN1 | 87.0
C-C: C[C](C)C + [CH]1CCN1 | 85.0

C1CCC2CCC2SC1:

C-H: [CH]1CC2SCCCCC12 + [H] | 100.1
C-H: [CH]1CC2CCCCSC12 + [H] | 99.3
C-H: [CH]1CCSC2CCC2C1 + [H] | 97.3
C-H: [CH]1CCC2CCC2SC1 + [H] | 97.0
C-H: [CH]1CCCSC2CCC12 + [H] | 96.9
C-H: C1CC[C]2CCC2SC1 + [H] | 96.3
C-H: C1CCC2CC[C]2SC1 + [H] | 92.1
C-H: [CH]1CCCC2CCC2S1 + [H] | 91.6